# Tautomeric equilibria (calculated, isolated molecules, 298.15 K, ±0.5 kcal/mol)

| tautomer A | tautomer B | ΔH (A to B) (kcal/mol) | ΔG (A to B) (kcal/mol) |
| --- | --- | --- | --- |
| Oc1ccccc1-c1ccccc1 | O=C1CC=CC=C1c1ccccc1 | 19.3 | 18.5 |
| Oc1ccccc1C(F)(F)F | O=C1CC=CC=C1C(F)(F)F | 18.9 | 18.0 |
| Oc1ccccc1F | O=C1CC=CC=C1F | 20.2 | 19.3 |